Conformers of Cc1ccc(CC[C@H]([SiH3])Br)cc1, computed (isolated molecules, atoms numbered as in the SMILES, hydrogens last, machine-learned potential, ±0.1 kcal/mol)

conformer: shape | ΔE (kcal/mol)
- 1: C4-C5-C6-C7 -100°; C5-C6-C7-C8 59°; C6-C7-C8-Si9 -177° | 0.00
- 2: C4-C5-C6-C7 -88°; C5-C6-C7-C8 179°; C6-C7-C8-Si9 -176° | 1.23
- 3: C4-C5-C6-C7 -64°; C5-C6-C7-C8 -59°; C6-C7-C8-Si9 -67° | 1.27
- 4: C4-C5-C6-C7 119°; C5-C6-C7-C8 -57°; C6-C7-C8-Si9 72° | 1.55
- 5: C4-C5-C6-C7 -87°; C5-C6-C7-C8 176°; C6-C7-C8-Si9 53° | 1.75